Binding of pairs of molecules, computed (isolated molecules, best geometry found, against the relaxed molecules far apart, machine-learned potential, ±0.1 kcal/mol):

pair: interaction energy (kcal/mol)
N/C=C/CN with O=c1cccc[nH]1 (2-pyridone): -10.6